# Electron affinities of radicals (calculated, isolated molecules, 298.15 K, machine-learned potential, ±0.5 kcal/mol)

radical          anion             electron affinity (kcal/mol)
[NH]CC#CCC(=O)O  [NH-]CC#CCC(=O)O  31.1
NCC#C[CH]C(N)=O  NCC#C[CH-]C(N)=O  45.0
NCC#C[CH]C(=O)O  NCC#C[CH-]C(=O)O  48.4
[NH]C(=O)CC#CCN  [NH-]C(=O)CC#CCN  71.1
NCC#CCC([O])=O   NCC#CCC(=O)[O-]   84.4